**Computed bond dissociation enthalpies (gas phase, 298.15 K, machine-learned potential, ±2 kJ/mol)**

CSCC1(C(F)(F)F)CCCCC1:

bond: radicals formed, bond dissociation enthalpy (kJ/mol)
C-F: CSCC1([C](F)F)CCCCC1 + [F] (fluorine atom), 524
C-H: CSCC1(C(F)(F)F)CC[CH]CC1 + [H] (hydrogen atom), 414
C-H: CSCC1(C(F)(F)F)[CH]CCCC1 + [H] (hydrogen atom), 414
C-H: CSCC1(C(F)(F)F)C[CH]CCC1 + [H] (hydrogen atom), 410
C-H: [CH2]SCC1(C(F)(F)F)CCCCC1 + [H] (hydrogen atom), 392
C-C: CSC[C]1CCCCC1 + F[C](F)F, 391
C-H: CS[CH]C1(C(F)(F)F)CCCCC1 + [H] (hydrogen atom), 375
C-C: [CH2]SC + FC(F)(F)[C]1CCCCC1, 323
C-S: [CH3] (methyl radical) + FC(F)(F)C1(C[S])CCCCC1, 304
C-S: C[S] + [CH2]C1(C(F)(F)F)CCCCC1, 293

CSCC1(C(F)F)CC(OCc2cccnc2O)NC1[Si](C)(C)C:

C-F: CSCC1([CH]F)CC(OCc2cccnc2O)NC1[Si](C)(C)C + [F] (fluorine atom), 511
C-O: CSCC1(C(F)F)CC(OCc2[c]nccc2)NC1[Si](C)(C)C + [OH] (hydroxyl radical), 481
C-H: CSCC1(C(F)F)CC(OCc2c[c]cnc2O)NC1[Si](C)(C)C + [H] (hydrogen atom), 479
C-H: CSCC1(C(F)F)CC(OCc2[c]ccnc2O)NC1[Si](C)(C)C + [H] (hydrogen atom), 475
C-H: CSCC1(C(F)F)CC(OCc2cc[c]nc2O)NC1[Si](C)(C)C + [H] (hydrogen atom), 456
C-C: [CH2]OC1CC(CSC)(C(F)F)C([Si](C)(C)C)N1 + Oc1[c]cccn1, 429
C-H: [CH2][Si](C)(C)C1NC(OCc2cccnc2O)CC1(CSC)C(F)F + [H] (hydrogen atom), 422
C-H: CSCC1([C](F)F)CC(OCc2cccnc2O)NC1[Si](C)(C)C + [H] (hydrogen atom), 420
C-H: CSCC1(C(F)F)[CH]C(OCc2cccnc2O)NC1[Si](C)(C)C + [H] (hydrogen atom), 418
O-H: CSCC1(C(F)F)CC(OCc2cccnc2[O])NC1[Si](C)(C)C + [H] (hydrogen atom), 396
C-H: CSCC1(C(F)F)C[C](OCc2cccnc2O)NC1[Si](C)(C)C + [H] (hydrogen atom), 396
C-Si: CSCC1(C(F)F)CC(OCc2cccnc2O)NC1[Si](C)C + [CH3] (methyl radical), 389
C-H: [CH2]SCC1(C(F)F)CC(OCc2cccnc2O)NC1[Si](C)(C)C + [H] (hydrogen atom), 388
C-H: CS[CH]C1(C(F)F)CC(OCc2cccnc2O)NC1[Si](C)(C)C + [H] (hydrogen atom), 388
N-H: CSCC1(C(F)F)CC(OCc2cccnc2O)[N]C1[Si](C)(C)C + [H] (hydrogen atom), 387
C-C: CSC[C]1CC(OCc2cccnc2O)NC1[Si](C)(C)C + F[CH]F, 379
C-O: CSCC1(C(F)F)C[CH]NC1[Si](C)(C)C + [O]Cc1cccnc1O, 355
C-H: CSCC1(C(F)F)CC(O[CH]c2cccnc2O)NC1[Si](C)(C)C + [H] (hydrogen atom), 347
C-H: CSCC1(C(F)F)CC(OCc2cccnc2O)N[C]1[Si](C)(C)C + [H] (hydrogen atom), 344
C-Si: CSCC1(C(F)F)[CH]NC(OCc2cccnc2O)C1 + C[Si](C)C, 332
C-C: [CH2]SC + C[Si](C)(C)C1NC(OCc2cccnc2O)C[C]1C(F)F, 320
C-O: CSCC1(C(F)F)CC([O])NC1[Si](C)(C)C + [CH2]c1cccnc1O, 305
C-S: [CH3] (methyl radical) + C[Si](C)(C)C1NC(OCc2cccnc2O)CC1(C[S])C(F)F, 304
C-S: C[S] + [CH2]C1(C(F)F)CC(OCc2cccnc2O)NC1[Si](C)(C)C, 301

CSCC1CC1NC(=O)C1CCNCSCC1:

C-H: CSCC1[CH]C1NC(=O)C1CCNCSCC1 + [H] (hydrogen atom), 458
C-H: CSC[C]1CC1NC(=O)C1CCNCSCC1 + [H] (hydrogen atom), 448
C-N: CSCC1[CH]C1 + [NH]C(=O)C1CCNCSCC1, 441
C-H: CSCC1C[C]1NC(=O)C1CCNCSCC1 + [H] (hydrogen atom), 425
N-H: CSCC1CC1[N]C(=O)C1CCNCSCC1 + [H] (hydrogen atom), 422
C-H: CSCC1CC1NC(=O)C1[CH]CNCSCC1 + [H] (hydrogen atom), 399
C-H: CSCC1CC1NC(=O)C1[CH]CSCNCC1 + [H] (hydrogen atom), 397
C-H: [CH2]SCC1CC1NC(=O)C1CCNCSCC1 + [H] (hydrogen atom), 394
N-H: CSCC1CC1NC(=O)C1CC[N]CSCC1 + [H] (hydrogen atom), 394
C-C: [CH2]SC + O=C(NC1[CH]C1)C1CCNCSCC1, 388
C-N: CSCC1CC1[NH] + O=[C]C1CCNCSCC1, 386
C-H: CS[CH]C1CC1NC(=O)C1CCNCSCC1 + [H] (hydrogen atom), 385
C-H: CSCC1CC1NC(=O)C1C[CH]SCNCC1 + [H] (hydrogen atom), 377
C-H: CSCC1CC1NC(=O)[C]1CCNCSCC1 + [H] (hydrogen atom), 376
C-H: CSCC1CC1NC(=O)C1C[CH]NCSCC1 + [H] (hydrogen atom), 375
C-H: CSCC1CC1NC(=O)C1CCN[CH]SCC1 + [H] (hydrogen atom), 375
C-C: CSCC1CC1N[C]=O + [CH]1CCNCSCC1, 351
C-S: [CH3] (methyl radical) + O=C(NC1CC1C[S])C1CCNCSCC1, 313
C-S: C[S] + [CH2]C1CC1NC(=O)C1CCNCSCC1, 299

CSCC1CC1S:

C-H: CSCC1[CH]C1S + [H] (hydrogen atom), 455
C-H: CSC[C]1CC1S + [H] (hydrogen atom), 441
C-H: CSCC1C[C]1S + [H] (hydrogen atom), 420
C-H: [CH2]SCC1CC1S + [H] (hydrogen atom), 393
C-H: CS[CH]C1CC1S + [H] (hydrogen atom), 383
C-C: [CH2]SC + SC1[CH]C1, 381
C-S: CSCC1[CH]C1 + [SH] (sulfanyl radical), 351
S-H: CSCC1CC1[S] + [H] (hydrogen atom), 348
C-S: [CH3] (methyl radical) + [S]CC1CC1S, 308
C-S: C[S] + [CH2]C1CC1S, 294

CSCC1CCCS1:

C-H: CSCC1[CH]CCS1 + [H] (hydrogen atom), 415
C-H: CSCC1C[CH]CS1 + [H] (hydrogen atom), 411
C-H: [CH2]SCC1CCCS1 + [H] (hydrogen atom), 391
C-H: CS[CH]C1CCCS1 + [H] (hydrogen atom), 386
C-H: CSCC1CC[CH]S1 + [H] (hydrogen atom), 383
C-H: CSC[C]1CCCS1 + [H] (hydrogen atom), 373
C-C: [CH2]SC + [CH]1CCCS1, 310
C-S: [CH3] (methyl radical) + [S]CC1CCCS1, 307
C-S: C[S] + [CH2]C1CCCS1, 304